Conformers (computed, gas phase, atoms numbered as in the SMILES, hydrogens last, from a machine-learned potential, ±0.004 eV)

CC[C@@H](O)/C=C/C(C)=O

conformer	shape	energy above the lowest (eV)
1	C1-C2-C3-O4 62°; C2-C3-O4-H16 -178°; C2-C3-C5-C6 119°; C5-C6-C7-C8 0°	0.000
2	C1-C2-C3-O4 175°; C2-C3-O4-H16 180°; C2-C3-C5-C6 121°; C5-C6-C7-C8 0°	0.002
3	C1-C2-C3-O4 -61°; C2-C3-O4-H16 -173°; C2-C3-C5-C6 -115°; C5-C6-C7-C8 180°	0.027
4	C1-C2-C3-O4 59°; C2-C3-O4-H16 60°; C2-C3-C5-C6 -126°; C5-C6-C7-C8 2°	0.029
5	C1-C2-C3-O4 -64°; C2-C3-O4-H16 63°; C2-C3-C5-C6 -129°; C5-C6-C7-C8 1°	0.041

CC[C@@H](O)/C=C\C(C)=O

conformer	shape	energy above the lowest (eV)
1	C1-C2-C3-O4 63°; C2-C3-O4-H16 -168°; C2-C3-C5-C6 168°; C5-C6-C7-C8 -161°; hydrogen bond O4-H···O9 1.98 Å	0.000
2	C1-C2-C3-O4 174°; C2-C3-O4-H16 -168°; C2-C3-C5-C6 167°; C5-C6-C7-C8 -160°; hydrogen bond O4-H···O9 2.01 Å	0.014
3	C1-C2-C3-O4 -56°; C2-C3-O4-H16 -167°; C2-C3-C5-C6 171°; C5-C6-C7-C8 -163°; hydrogen bond O4-H···O9 1.94 Å	0.030
4	C1-C2-C3-O4 59°; C2-C3-O4-H16 68°; C2-C3-C5-C6 -91°; C5-C6-C7-C8 -173°; hydrogen bond O4-H···O9 1.79 Å	0.040
5	C1-C2-C3-O4 174°; C2-C3-O4-H16 65°; C2-C3-C5-C6 -85°; C5-C6-C7-C8 -178°; hydrogen bond O4-H···O9 1.81 Å	0.059

FC(F)(F)O/C=C(/C1CCC1)C1CC1

conformer	shape	energy above the lowest (eV)
1	F1-C2-O5-C6 61°; C2-O5-C6-C7 -165°; C6-C7-C8-C9 -12°; C6-C7-C12-C13 38°	0.000
2	F1-C2-O5-C6 -179°; C2-O5-C6-C7 172°; C6-C7-C8-C9 114°; C6-C7-C12-C13 -114°	0.000
3	F1-C2-O5-C6 60°; C2-O5-C6-C7 153°; C6-C7-C8-C9 114°; C6-C7-C12-C13 -116°	0.001
4	F1-C2-O5-C6 59°; C2-O5-C6-C7 152°; C6-C7-C8-C9 134°; C6-C7-C12-C13 -106°	0.017

O=COCCC1CC1

conformer	shape	energy above the lowest (eV)
1	O1-C2-O3-C4 1°; C2-O3-C4-C5 81°; O3-C4-C5-C6 178°; C4-C5-C6-C7 82°	0.000
2	O1-C2-O3-C4 0°; C2-O3-C4-C5 -178°; O3-C4-C5-C6 64°; C4-C5-C6-C7 83°	0.001
3	O1-C2-O3-C4 0°; C2-O3-C4-C5 83°; O3-C4-C5-C6 178°; C4-C5-C6-C7 -153°	0.007
4	O1-C2-O3-C4 0°; C2-O3-C4-C5 -179°; O3-C4-C5-C6 180°; C4-C5-C6-C7 83°	0.009
5	O1-C2-O3-C4 0°; C2-O3-C4-C5 -84°; O3-C4-C5-C6 -61°; C4-C5-C6-C7 -154°	0.012

C=C(N)/C=C/O

conformer	shape	energy above the lowest (eV)
1	C1-C2-N3-H9 -136°; C1-C2-C4-C5 -169°; C4-C5-O6-H13 0°	0.000
2	C1-C2-N3-H9 10°; C1-C2-C4-C5 167°; C4-C5-O6-H13 176°	0.045
3	C1-C2-N3-H9 -11°; C1-C2-C4-C5 43°; C4-C5-O6-H13 3°	0.067
4	C1-C2-N3-H9 -141°; C1-C2-C4-C5 42°; C4-C5-O6-H13 -175°	0.112
5	C1-C2-N3-H9 -157°; C1-C2-C4-C5 -41°; C4-C5-O6-H13 -2°	0.118

C=C(N)/C=C\O

conformer	shape	energy above the lowest (eV)
1	C1-C2-N3-H9 -1°; C1-C2-C4-C5 -154°; C4-C5-O6-H13 0°	0.000
2	C1-C2-N3-H9 -145°; C1-C2-C4-C5 43°; C4-C5-O6-H13 1°	0.092
3	C1-C2-N3-H9 27°; C1-C2-C4-C5 44°; C4-C5-O6-H13 1°	0.129
4	C1-C2-N3-H9 -156°; C1-C2-C4-C5 172°; C4-C5-O6-H13 177°	0.185
5	C1-C2-N3-H9 -15°; C1-C2-C4-C5 16°; C4-C5-O6-H13 176°	0.281